Reaction enthalpies from bond strengths, calculated (gas phase, 298.15 K, bond dissociation enthalpies in kcal/mol, from a machine-learned potential, ±0.5 kcal/mol):

C#Cc1cnc[nH]1 + O → C#CO + c1c[nH]cn1; broken C-C in C#Cc1cnc[nH]1 147.7, O-H in O 118.6; formed C-O in C#CO 122.4, C-H in c1c[nH]cn1 120.4; ΔH 266.3 - 242.8 = 23.5 kcal/mol